Vibrations, calculated (gas phase, harmonic)

CS[C@]1(O)[C@@H](N)C[C@](NO)([N+](=O)[O-])N[C@@H]1CCO, C8H18N4O5S

Vibrational wavenumbers, cm⁻¹: 41, 68, 72, 85, 97, 104, 117, 126, 164, 169, 189, 200, 227, 245, 264, 272, 289, 311, 322, 329, 344, 363, 402, 404, 423, 435, 450, 487, 539, 555, 592, 660, 669, 675, 734, 744, 745, 828, 858, 865, 902, 912, 922, 931, 950, 970, 978, 989, 1022, 1024, 1058, 1087, 1094, 1117, 1129, 1156, 1179, 1196, 1208, 1243, 1274, 1289, 1314, 1333, 1347, 1354, 1369, 1376, 1380, 1392, 1394, 1412, 1418, 1426, 1434, 1472, 1482, 1487, 1493, 1499, 1515, 1550, 1616, 1645, 2986, 3034, 3041, 3052, 3054, 3073, 3090, 3103, 3139, 3143, 3155, 3473, 3496, 3510, 3573, 3599, 3833, 3837
Zero-point energy: 777.5 kJ/mol
Entropy at 298.15 K (vibrations below 60 cm^-1 counted as 60): 588.9 J/(mol K)
Rotational constants (GHz): 0.492, 0.324, 0.247

FC(F)(F)c1n[nH]cc1COc1ccccn1, C10H8F3N3O

Vibrational wavenumbers, cm⁻¹: 19, 24, 44, 62, 108, 146, 156, 223, 233, 304, 338, 386, 419, 421, 441, 517, 536, 560, 571, 598, 614, 630, 672, 722, 750, 760, 785, 795, 825, 858, 882, 955, 979, 1002, 1007, 1008, 1032, 1063, 1080, 1102, 1124, 1161, 1168, 1175, 1235, 1273, 1288, 1312, 1322, 1336, 1360, 1415, 1431, 1470, 1496, 1498, 1517, 1551, 1607, 1620, 1651, 3096, 3154, 3176, 3195, 3218, 3223, 3286, 3680
Zero-point energy: 470.5 kJ/mol
Entropy at 298.15 K (vibrations below 60 cm^-1 counted as 60): 495.9 J/(mol K)
Rotational constants (GHz): 1.017, 0.263, 0.233